Bond strengths of CC(=O)c1cccc(C(=O)CC(C)C)c1 (computed, isolated molecules, 298.15 K, ±3 kJ/mol)

| bond | radicals formed | bond dissociation enthalpy (kJ/mol) |
| --- | --- | --- |
| C-C | methyl radical ([CH3]) + CC(C)CC(=O)c1cccc([C]=O)c1 | 357 |
| C-C | acetyl radical (C[C]=O) + CC(C)CC(=O)c1c[c]ccc1 | 410 |
| C-C | CC(=O)c1c[c]ccc1 + CC(C)C[C]=O | 410 |
| C-C | CC(=O)c1cccc([C]=O)c1 + [CH2]C(C)C | 356 |
| C-C | [CH2]C(=O)c1cccc(C(C)=O)c1 + isopropyl radical (C[CH]C) | 346 |
| C-C | C[CH]CC(=O)c1cccc(C(C)=O)c1 + methyl radical ([CH3]) | 370 |
| C-H | [CH2]C(=O)c1cccc(C(=O)CC(C)C)c1 + hydrogen atom ([H]) | 404 |
| C-H | CC(=O)c1[c]ccc(C(=O)CC(C)C)c1 + hydrogen atom ([H]) | 469 |
| C-H | CC(=O)c1c[c]cc(C(=O)CC(C)C)c1 + hydrogen atom ([H]) | 472 |
| C-H | CC(=O)c1cc[c]c(C(=O)CC(C)C)c1 + hydrogen atom ([H]) | 468 |
| C-H | CC(=O)c1cccc(C(=O)[CH]C(C)C)c1 + hydrogen atom ([H]) | 384 |
| C-H | C[C](C)CC(=O)c1cccc(C(C)=O)c1 + hydrogen atom ([H]) | 404 |
| C-H | [CH2]C(C)CC(=O)c1cccc(C(C)=O)c1 + hydrogen atom ([H]) | 426 |
| C-H | CC(=O)c1[c]c(C(=O)CC(C)C)ccc1 + hydrogen atom ([H]) | 465 |